Relaxed molecules: calculated positions (Å); atoms in the order of the SMILES, hydrogens last

# [SiH3]CC=C=Cc1ccncc1

Bonds of each atom but hydrogen, with their lengths:
Si1: C2 1.879, H12 1.477, H13 1.475, H14 1.476
C2: Si1 1.879, C3 1.503, H15 1.091, H16 1.091
C3: C2 1.503, C4 1.308, H17 1.086
C4: C3 1.308, C5 1.315
C5: C4 1.315, C6 1.469, H18 1.085
C6: C5 1.469, C7 1.394, C11 1.393
C7: C6 1.394, C8 1.386, H19 1.081
C8: C7 1.386, N9 1.339, H20 1.083
N9: C8 1.339, C10 1.334
C10: N9 1.334, C11 1.390, H21 1.083
C11: C6 1.393, C10 1.390, H22 1.081

Double bonds: C3=C4, C4=C5
Aromatic bonds: C6:C7, C6:C11, C7:C8, C8:N9, N9:C10, C10:C11

Angles: Si1–C2–C3 111°, C2–C3–C4 125°, C3–C4–C5 179°, C4–C5–C6 124°, C5–C6–C7 123°, C5–C6–C11 120°, C7–C6–C11 117°, C6–C7–C8 119°, C7–C8–N9 124°, C8–N9–C10 116°, N9–C10–C11 124°, C6–C11–C10 119°

atom x y z
Si1 2.848 1.321 -1.706
C2 1.472 0.454 -2.648
C3 1.022 -0.779 -1.916
C4 -0.106 -0.884 -1.263
C5 -1.232 -0.975 -0.590
C6 -1.387 -0.584 0.818
C7 -0.352 -0.018 1.561
C8 -0.581 0.323 2.885
N9 -1.749 0.144 3.515
C10 -2.734 -0.396 2.796
C11 -2.607 -0.771 1.464
H12 2.335 1.778 -0.398
H13 3.348 2.481 -2.468
H14 3.957 0.374 -1.478
H15 1.836 0.188 -3.642
H16 0.637 1.144 -2.778
H17 1.702 -1.625 -1.901
H18 -2.113 -1.364 -1.089
H19 0.616 0.158 1.113
H20 0.212 0.766 3.475
H21 -3.676 -0.536 3.312
H22 -3.448 -1.203 0.940

# CC(=O)O[C@H](C#N)C[SiH3]

Bonds of each atom but hydrogen, with their lengths:
C1: C2 1.497, H10 1.087, H11 1.088, H12 1.085
C2: C1 1.497, O3 1.202, O4 1.356
O3: C2 1.202
O4: C2 1.356, C5 1.437
C5: O4 1.437, C6 1.469, C8 1.519, H13 1.089
C6: C5 1.469, N7 1.155
N7: C6 1.155
C8: C5 1.519, Si9 1.885, H14 1.090, H15 1.091
Si9: C8 1.885, H16 1.476, H17 1.474, H18 1.474

Double bond: C2=O3
Triple bond: C6#N7

Angles: C1–C2–O3 126°, C1–C2–O4 111°, O3–C2–O4 123°, C2–O4–C5 115°, O4–C5–C6 106°, O4–C5–C8 112°, C6–C5–C8 112°, C5–C6–N7 178°, C5–C8–Si9 115°

atom x y z
C1 2.716 1.698 -0.698
C2 1.786 0.535 -0.546
O3 2.102 -0.605 -0.334
O4 0.497 0.935 -0.673
C5 -0.472 -0.115 -0.518
C6 -1.649 0.316 -1.285
N7 -2.599 0.626 -1.865
C8 -0.805 -0.355 0.945
Si9 -2.076 -1.711 1.259
H10 2.517 2.211 -1.635
H11 2.543 2.405 0.111
H12 3.740 1.342 -0.668
H13 -0.072 -1.022 -0.970
H14 0.120 -0.640 1.447
H15 -1.155 0.578 1.388
H16 -1.620 -2.962 0.622
H17 -3.388 -1.328 0.707
H18 -2.184 -1.906 2.716